**Effects of one substituent, calculated (isolated molecules, 298.15 K, from a machine-learned potential, ±0.5 kcal/mol)**

Bond dissociation enthalpy:

substituent: molecule, product, bond dissociation enthalpy (kcal/mol)
vinyl: C=CCCOC, [CH2]C=C + [CH2]OC, 72.0
ethynyl: C#CCCOC, C#C[CH2] + [CH2]OC, 75.8
mercapto: COCCS, [CH2]OC + [CH2]S, 81.1
acetyl: COCCC(C)=O, [CH2]OC + [CH2]C(C)=O, 81.1
cyclopropyl: COCCC1CC1, [CH2]OC + [CH2]C1CC1, 83.9
silyl: COCC[SiH3], [CH2]OC + [CH2][SiH3], 84.2
hydroxy: COCCO, [CH2]OC + [CH2]O, 85.0
methyl: CCCOC, [CH2]C + [CH2]OC, 86.1
bromo: COCCBr, [CH2]OC + [CH2]Br, 86.3
methylsulfinyl: COCCS(C)=O, [CH2]OC + [CH2]S(C)=O, 86.8
aminomethyl: COCCCN, [CH2]OC + [CH2]CN, 87.0
nitro: COCC[N+](=O)[O-], [CH2]OC + [CH2][N+](=O)[O-], 87.1
H: CCOC, [CH3] + [CH2]OC, 87.2
benzyl: COCCCc1ccccc1, [CH2]OC + [CH2]Cc1ccccc1, 88.0
propargyl: C#CCCCOC, C#CC[CH2] + [CH2]OC, 88.1
2-hydroxyethyl: COCCCCO, [CH2]OC + [CH2]CCO, 88.6

Proton affinity:

substituent: molecule, product, proton affinity (kcal/mol)
nitro: O=[N+]([O-])CS(=O)(=O)NCC1CC1, O=[N+]([O-])CS(=O)(=[OH+])NCC1CC1, 184.7
cyano: N#CCS(=O)(=O)NCC1CC1, N#CCS(=O)(=[OH+])NCC1CC1, 186.2
trifluoromethyl: O=S(=O)(CC(F)(F)F)NCC1CC1, O=S(=[OH+])(CC(F)(F)F)NCC1CC1, 188.3
fluoro: O=S(=O)(CF)NCC1CC1, O=S(=[OH+])(CF)NCC1CC1, 189.5
chloro: O=S(=O)(CCl)NCC1CC1, O=S(=[OH+])(CCl)NCC1CC1, 192.0
bromo: O=S(=O)(CBr)NCC1CC1, O=S(=[OH+])(CBr)NCC1CC1, 192.8
methylsulfonyl: CS(=O)(=O)CS(=O)(=O)NCC1CC1, CS(=O)(=O)CS(=O)(=[OH+])NCC1CC1, 193.4
ethynyl: C#CCS(=O)(=O)NCC1CC1, C#CCS(=O)(=[OH+])NCC1CC1, 194.6
hydroxy: O=S(=O)(CO)NCC1CC1, O=S(=[OH+])(CO)NCC1CC1, 194.6
mercapto: O=S(=O)(CS)NCC1CC1, O=S(=[OH+])(CS)NCC1CC1, 195.2
formyl: O=CCS(=O)(=O)NCC1CC1, O=CCS(=O)(=[OH+])NCC1CC1, 196.2
H: CS(=O)(=O)NCC1CC1, CS(=O)(=[OH+])NCC1CC1, 196.5
methoxy: COCS(=O)(=O)NCC1CC1, COCS(=O)(=[OH+])NCC1CC1, 197.1
carboxy: O=C(O)CS(=O)(=O)NCC1CC1, O=C(O)CS(=O)(=[OH+])NCC1CC1, 197.7
methyl: CCS(=O)(=O)NCC1CC1, CCS(=O)(=[OH+])NCC1CC1, 198.3
vinyl: C=CCS(=O)(=O)NCC1CC1, C=CCS(=O)(=[OH+])NCC1CC1, 199.1
methylthio: CSCS(=O)(=O)NCC1CC1, CSCS(=O)(=[OH+])NCC1CC1, 199.2
isopropyl: CC(C)CS(=O)(=O)NCC1CC1, CC(C)CS(=O)(=[OH+])NCC1CC1, 199.7
amino: NCS(=O)(=O)NCC1CC1, NCS(=O)(=[OH+])NCC1CC1, 199.9
cyclopropyl: O=S(=O)(CC1CC1)NCC1CC1, O=S(=[OH+])(CC1CC1)NCC1CC1, 200.3
phenyl: O=S(=O)(Cc1ccccc1)NCC1CC1, O=S(=[OH+])(Cc1ccccc1)NCC1CC1, 200.5
ethyl: CCCS(=O)(=O)NCC1CC1, CCCS(=O)(=[OH+])NCC1CC1, 200.9
acetoxy: CC(=O)OCS(=O)(=O)NCC1CC1, CC(=O)OCS(=O)(=[OH+])NCC1CC1, 201.3
tert-butyl: CC(C)(C)CS(=O)(=O)NCC1CC1, CC(C)(C)CS(=O)(=[OH+])NCC1CC1, 201.5
acetyl: CC(=O)CS(=O)(=O)NCC1CC1, CC(=O)CS(=O)(=[OH+])NCC1CC1, 201.5
methoxycarbonyl: COC(=O)CS(=O)(=O)NCC1CC1, COC(=O)CS(=O)(=[OH+])NCC1CC1, 202.8
benzyl: O=S(=O)(CCc1ccccc1)NCC1CC1, O=S(=[OH+])(CCc1ccccc1)NCC1CC1, 204.0
hydroxymethyl: O=S(=O)(CCO)NCC1CC1, O=S(=[OH+])(CCO)NCC1CC1, 204.3